Calculated torsional profiles of C/N=C(/C)CN (isolated molecules, the rest relaxed at each angle, atoms numbered as in the SMILES, hydrogens last, machine-learned potential, ±0.1 kcal/mol)

N2-C3-C5-N6 angle (degrees)	torsional energy (kcal/mol)
0	3.9
30	2.8
60	0.8
90	0.0
120	0.4
150	0.4
180	0.0
210	0.4
240	0.4
270	0.0
300	0.8
330	2.8